Bond lengths and angles (computed, gas phase, atoms numbered as in the SMILES, hydrogens last):

FC/N=C/S

| bond | length (Å) |
| --- | --- |
| F1-C2 | 1.388 |
| C2-N3 | 1.424 |
| N3=C4 | 1.266 |
| C4-S5 | 1.747 |

| angle | value (degrees) |
| --- | --- |
| F1-C2-N3 | 114.2 |
| C2-N3-C4 | 118.9 |
| N3-C4-S5 | 122.9 |

FC/N=C\S

| bond | length (Å) |
| --- | --- |
| F1-C2 | 1.392 |
| C2-N3 | 1.416 |
| N3=C4 | 1.264 |
| C4-S5 | 1.771 |

| angle | value (degrees) |
| --- | --- |
| F1-C2-N3 | 115.0 |
| C2-N3-C4 | 124.9 |
| N3-C4-S5 | 129.6 |

C#CN(C(=O)O)C(F)F

| bond | length (Å) |
| --- | --- |
| C1#C2 | 1.201 |
| C2-N3 | 1.357 |
| N3-C4 | 1.387 |
| C4=O5 | 1.202 |
| C4-O6 | 1.335 |
| N3-C7 | 1.430 |
| C7-F8 | 1.345 |
| C7-F9 | 1.346 |

| angle | value (degrees) |
| --- | --- |
| C1-C2-N3 | 177.2 |
| C2-N3-C4 | 123.0 |
| C2-N3-C7 | 118.7 |
| C4-N3-C7 | 118.2 |
| N3-C4-O5 | 123.9 |
| N3-C4-O6 | 110.8 |
| O5-C4-O6 | 125.2 |
| N3-C7-F8 | 109.9 |
| N3-C7-F9 | 110.0 |
| F8-C7-F9 | 106.7 |

CC(=O)N[C@@]1(N)[C@@H](C(=O)O)OC[C@@H]1S(N)(=O)=O

| bond | length (Å) |
| --- | --- |
| C1-C2 | 1.507 |
| C2=O3 | 1.217 |
| C2-N4 | 1.372 |
| N4-C5 | 1.452 |
| C5-N6 | 1.454 |
| C5-C7 | 1.555 |
| C7-C8 | 1.513 |
| C8=O9 | 1.204 |
| C8-O10 | 1.330 |
| C7-O11 | 1.406 |
| O11-C12 | 1.427 |
| C12-C13 | 1.538 |
| C13-S14 | 1.787 |
| S14-N15 | 1.619 |
| S14=O16 | 1.433 |
| S14=O17 | 1.426 |
| C13-C5 | 1.562 |

| angle | value (degrees) |
| --- | --- |
| C1-C2-O3 | 122.3 |
| C1-C2-N4 | 114.3 |
| O3-C2-N4 | 123.3 |
| C2-N4-C5 | 123.4 |
| N4-C5-N6 | 108.9 |
| N4-C5-C7 | 108.8 |
| N4-C5-C13 | 109.8 |
| N6-C5-C7 | 113.8 |
| N6-C5-C13 | 114.9 |
| C7-C5-C13 | 100.3 |
| C5-C7-C8 | 114.4 |
| C5-C7-O11 | 106.8 |
| C8-C7-O11 | 109.6 |
| C7-C8-O9 | 121.7 |

COC(=O)[C@@H]1CC[C@@H](S)C1

| bond | length (Å) |
| --- | --- |
| C1-O2 | 1.432 |
| O2-C3 | 1.344 |
| C3=O4 | 1.206 |
| C3-C5 | 1.506 |
| C5-C6 | 1.559 |
| C6-C7 | 1.530 |
| C7-C8 | 1.525 |
| C8-S9 | 1.824 |
| C8-C10 | 1.529 |
| C10-C5 | 1.538 |

| angle | value (degrees) |
| --- | --- |
| C1-O2-C3 | 114.6 |
| O2-C3-O4 | 123.1 |
| O2-C3-C5 | 111.1 |
| O4-C3-C5 | 125.8 |
| C3-C5-C6 | 109.6 |
| C3-C5-C10 | 112.2 |
| C6-C5-C10 | 105.7 |
| C5-C6-C7 | 105.0 |
| C6-C7-C8 | 104.3 |
| C7-C8-S9 | 112.8 |
| C7-C8-C10 | 102.4 |
| S9-C8-C10 | 107.7 |
| C8-C10-C5 | 105.4 |

C1CO[C@@H]2C[C@@H]3O[C@@H]3C[C@H]2C1

| bond | length (Å) |
| --- | --- |
| C1-C2 | 1.517 |
| C2-O3 | 1.417 |
| O3-C4 | 1.417 |
| C4-C5 | 1.518 |
| C5-C6 | 1.508 |
| C6-O7 | 1.436 |
| O7-C8 | 1.429 |
| C8-C9 | 1.502 |
| C9-C10 | 1.524 |
| C10-C11 | 1.525 |
| C11-C1 | 1.523 |
| C10-C4 | 1.525 |
| C8-C6 | 1.467 |

| angle | value (degrees) |
| --- | --- |
| C2-C1-C11 | 109.4 |
| C1-C2-O3 | 111.2 |
| C2-O3-C4 | 112.2 |
| O3-C4-C5 | 106.4 |
| O3-C4-C10 | 112.2 |
| C5-C4-C10 | 112.3 |
| C4-C5-C6 | 113.2 |
| C5-C6-O7 | 116.0 |
| C5-C6-C8 | 121.3 |
| O7-C6-C8 | 59.0 |
| C6-O7-C8 | 61.6 |
| O7-C8-C9 | 115.8 |
| O7-C8-C6 | 59.5 |
| C9-C8-C6 | 120.4 |